Tautomers, computed (isolated molecules, 298.15 K, ±2 kJ/mol)

| tautomer A | tautomer B | ΔH (A to B) (kJ/mol) | ΔG (A to B) (kJ/mol) | B at equilibrium (%) |
| --- | --- | --- | --- | --- |
| FC(F)C(F)(F)c1nnn[nH]1 | FC(F)C(F)(F)c1nn[nH]n1 | -5 | -5 | 88 |
| FC(F)C(=C1NNN=C1OC(F)(F)F)c1ncc[nH]1 | FC(F)C(c1ncc[nH]1)c1n[nH]nc1OC(F)(F)F | -91 | -92 | >99 |
| FC(F)C(=C1NC=CN1)c1nn[nH]c1OC(F)(F)F | FC(F)C(c1ncc[nH]1)c1n[nH]nc1OC(F)(F)F | -71 | -72 | >99 |
| FC(F)C(=C1N=CC=N1)C1=C(OC(F)(F)F)NNN1 | FC(F)C(c1ncc[nH]1)c1n[nH]nc1OC(F)(F)F | -263 | -265 | >99 |
| FC(F)C(c1ncc[nH]1)c1[nH]nnc1OC(F)(F)F | FC(F)C(c1ncc[nH]1)c1n[nH]nc1OC(F)(F)F | -6 | -7 | 95 |
| FC(F)C1SCN=C2NNN=C21 | FC(F)C1SCNc2n[nH]nc21 | -91 | -91 | >99 |
| FC(F)C1SCNc2nn[nH]c21 | FC(F)C1SCNc2n[nH]nc21 | -17 | -17 | >99 |
| FC(F)C1SCNc2[nH]nnc21 | FC(F)C1SCNc2n[nH]nc21 | -22 | -22 | >99 |
| FC(F)CCC#Cc1n[nH]c(Br)n1 | FC(F)CCC#Cc1nnc(Br)[nH]1 | 22 | 21 | <1 |
| FC(F)CCC#Cc1nc(Br)n[nH]1 | FC(F)CCC#Cc1nnc(Br)[nH]1 | 25 | 24 | <1 |